Proton affinities (calculated, isolated molecules, 298.15 K, machine-learned potential, ±1.9 kJ/mol)

**CC(=O)C(O)(O)CBr**

| ion formed | atom | proton affinity (kJ/mol) |
| --- | --- | --- |
| CC(=[OH+])C(O)(O)CBr | O | 809.2 |
| CC(=O)C(O)([OH2+])CBr | O | 789.8 |

**CC(=O)NC(C)(O)O**

| ion formed | atom | proton affinity (kJ/mol) |
| --- | --- | --- |
| CC(=[OH+])NC(C)(O)O | O | 891.5 |

**CC(=O)OC(C)(O)O**

| ion formed | atom | proton affinity (kJ/mol) |
| --- | --- | --- |
| CC(=[OH+])OC(C)(O)O | O | 833.9 |